# Conformers, calculated (isolated molecules, atoms numbered as in the SMILES, hydrogens last, from a machine-learned potential, ±0.4 kJ/mol)

## COc1cccc(C(=O)NCC=O)c1

| conformer | shape | energy above the lowest (kJ/mol) |
| --- | --- | --- |
| 1 | C1-O2-C3-C4 180°; C6-C7-C8-O9 -163°; C7-C8-N10-C11 178°; C8-N10-C11-C12 -172°; N10-C11-C12-O13 1° | 0.0 |
| 2 | C1-O2-C3-C4 178°; C6-C7-C8-O9 21°; C7-C8-N10-C11 176°; C8-N10-C11-C12 -171°; N10-C11-C12-O13 2° | 3.3 |
| 3 | C1-O2-C3-C4 0°; C6-C7-C8-O9 19°; C7-C8-N10-C11 178°; C8-N10-C11-C12 -173°; N10-C11-C12-O13 2° | 3.5 |
| 4 | C1-O2-C3-C4 0°; C6-C7-C8-O9 161°; C7-C8-N10-C11 -178°; C8-N10-C11-C12 172°; N10-C11-C12-O13 -2° | 3.7 |
| 5 | C1-O2-C3-C4 180°; C6-C7-C8-O9 158°; C7-C8-N10-C11 -178°; C8-N10-C11-C12 78°; N10-C11-C12-O13 154° | 9.8 |

## COC(=O)[C@@]12CCCN(C(C)=O)[C@@H]1c1ccccc1CC2

| conformer | shape | energy above the lowest (kJ/mol) |
| --- | --- | --- |
| 1 | C1-O2-C3-O4 -1°; O2-C3-C5-C6 -162°; C8-N9-C10-C11 -176° | 0.0 |
| 2 | C1-O2-C3-O4 -9°; O2-C3-C5-C6 171°; C8-N9-C10-C11 -15° | 0.9 |
| 3 | C1-O2-C3-O4 0°; O2-C3-C5-C6 35°; C8-N9-C10-C11 -178° | 6.1 |

## COC(=O)[C@@]12CCCN(C(C)=O)[C@H]1c1ccccc1CC2

| conformer | shape | energy above the lowest (kJ/mol) |
| --- | --- | --- |
| 1 | C1-O2-C3-O4 -9°; O2-C3-C5-C6 165°; C8-N9-C10-C11 -26° | 0.0 |
| 2 | C1-O2-C3-O4 1°; O2-C3-C5-C6 43°; C8-N9-C10-C11 -178° | 2.9 |
| 3 | C1-O2-C3-O4 9°; O2-C3-C5-C6 -35°; C8-N9-C10-C11 -26° | 5.9 |
| 4 | C1-O2-C3-O4 -1°; O2-C3-C5-C6 61°; C8-N9-C10-C11 14° | 9.7 |